Geometry and vibrations, calculated (gas phase, Å, at the energy minimum):

**CSc1ccc(Cc2ccccc2)cc1, C14H14S**

29
CSc1ccc(Cc2ccccc2)cc1
H 1.8026 -0.1049 -1.6158
H 2.5847 -2.1516 -2.7483
H -1.8818 2.9900 -0.6417
C -4.3871 2.9068 -0.9206
C 1.5982 0.3730 1.0416
C -2.5734 1.1235 0.1834
C -1.6080 2.0653 -0.1567
H -2.9127 -0.8034 1.0787
C 2.9686 -3.2115 -0.9197
C 2.1304 -0.9550 -1.0307
H -3.8245 2.9159 -1.8516
C -2.1706 -0.0627 0.8110
C 2.9373 -3.1478 0.4668
H 3.3039 -4.1112 -1.4158
H 2.4807 -1.9411 2.1836
H -0.5409 -1.2221 1.5552
H -5.4398 3.0653 -1.1414
C 2.5645 -2.1088 -1.6683
C -0.8349 -0.2929 1.0836
C -0.2639 1.8203 0.1267
H -4.0395 3.6992 -0.2613
H 1.7441 0.2747 2.1190
H 2.1932 1.2289 0.7186
C 2.0962 -0.8796 0.3631
C 2.5030 -1.9867 1.1023
C 0.1440 0.6479 0.7476
H 3.2473 -3.9993 1.0560
S -4.2961 1.3035 -0.1200
H 0.4745 2.5641 -0.1454

Harmonic vibrations (cm^-1): 12, 15, 42, 50, 116, 166, 205, 245, 276, 307, 316, 372, 408, 409, 418, 485, 493, 593, 627, 645, 660, 709, 725, 751, 762, 803, 837, 840, 851, 858, 919, 941, 958, 976, 981, 986, 989, 1004, 1019, 1036, 1050, 1098, 1116, 1134, 1172, 1188, 1199, 1208, 1227, 1233, 1298, 1321, 1340, 1352, 1364, 1366, 1436, 1477, 1483, 1491, 1495, 1532, 1534, 1610, 1634, 1650, 1655, 3038, 3044, 3083, 3133, 3148, 3169, 3170, 3170, 3171, 3185, 3186, 3195, 3206, 3212
Zero-point energy: 625.5 kJ/mol
Entropy at 298.15 K (vibrations below 60 cm^-1 counted as 60): 489.2 J/(mol K)
Rotational constants (GHz): 1.476, 0.221, 0.218

**CSc1ccc(N(C)C)cc1, C9H13NS**

24
CSc1ccc(N(C)C)cc1
C -2.1039 -3.1285 -2.2525
C 0.2043 -0.4548 -1.7193
C -0.9382 0.3407 0.6751
H -0.0856 1.1283 3.1150
C -1.7156 -0.2490 -0.3099
H 3.0288 1.9734 2.0013
H -1.0816 -3.4986 -2.2598
S -2.1578 -1.3990 -2.7768
H -2.7762 -0.3815 -0.1436
N 1.2330 1.0825 1.4858
H 3.1634 0.7692 0.7325
H -1.4155 0.6529 1.5906
C 0.4420 0.5350 0.4873
H 2.4971 2.3670 0.3559
H -2.5336 -3.2407 -1.2603
C 2.5422 1.5768 1.1148
C 0.9923 0.1388 -0.7442
H -0.0234 2.6434 2.1989
H -2.6975 -3.6932 -2.9686
H 2.0390 0.2935 -0.9521
H 0.6510 -0.7499 -2.6590
C 0.5703 1.7946 2.5583
C -1.1581 -0.6656 -1.5175
H 1.3236 2.1647 3.2479

Harmonic vibrations (cm^-1): 25, 66, 71, 139, 160, 169, 182, 236, 251, 320, 334, 390, 423, 481, 482, 534, 628, 645, 726, 729, 783, 818, 830, 955, 970, 973, 975, 993, 1024, 1086, 1131, 1134, 1141, 1158, 1198, 1217, 1264, 1318, 1350, 1351, 1382, 1440, 1457, 1473, 1485, 1490, 1497, 1503, 1518, 1536, 1548, 1599, 1649, 2985, 2990, 3044, 3089, 3090, 3135, 3138, 3142, 3144, 3186, 3188, 3221, 3223
Zero-point energy: 531.2 kJ/mol
Entropy at 298.15 K (vibrations below 60 cm^-1 counted as 60): 452.7 J/(mol K)
Rotational constants (GHz): 2.800, 0.447, 0.410

**CSc1ccc(OS(=O)(=O)O)cc1, C7H8O4S2**

21
CSc1ccc(OS(=O)(=O)O)cc1
O 2.5526 3.7338 1.8012
C -0.7847 -1.3616 -0.1192
H -0.5384 3.2381 1.3197
H -2.1798 -3.6103 -2.7131
O 1.8413 1.5147 1.3769
C -1.4961 -2.8477 -2.3487
C 0.0020 0.0155 1.7082
H 1.7743 0.6487 -1.1114
O 0.1988 3.2397 1.9427
S 1.5337 3.0419 1.1254
H -1.6376 -1.9389 -2.9287
C 0.9390 0.5746 0.8524
C 0.1692 -0.7835 -0.9569
H -1.5919 -1.4019 1.8750
H 0.2513 -1.0806 -1.9907
S -1.9282 -2.5955 -0.6250
H -0.4754 -3.2092 -2.4501
H -0.0397 0.3340 2.7394
C 1.0367 0.1900 -0.4705
C -0.8592 -0.9531 1.2180
O 1.2321 3.2513 -0.2446

Harmonic vibrations (cm^-1): 33, 47, 59, 75, 146, 187, 240, 251, 270, 319, 331, 364, 418, 434, 464, 492, 505, 562, 595, 644, 669, 725, 751, 788, 829, 844, 873, 912, 959, 974, 978, 990, 1035, 1119, 1126, 1173, 1184, 1220, 1249, 1304, 1329, 1360, 1431, 1478, 1484, 1494, 1528, 1625, 1640, 3047, 3139, 3151, 3186, 3212, 3213, 3226, 3793
Zero-point energy: 391.6 kJ/mol
Entropy at 298.15 K (vibrations below 60 cm^-1 counted as 60): 473.4 J/(mol K)
Rotational constants (GHz): 2.045, 0.277, 0.263

**CSc1ccc(Oc2ccccc2)cc1, C13H12OS**

27
CSc1ccc(Oc2ccccc2)cc1
H 2.0534 -3.9545 2.5756
H -2.4121 1.6484 -2.9183
H 1.2783 1.1453 -1.0315
C -2.5256 3.8747 -0.3497
H -3.2914 3.9031 -2.3567
C 2.8625 -4.0752 1.8589
C 0.8137 -2.4029 0.4310
C 1.1522 0.1547 -0.6180
C -0.2543 -1.7518 -0.1840
H -1.2199 -2.2291 -0.2674
C -1.5493 1.3525 -0.9891
H -1.6495 3.5388 1.5799
C 2.2089 -0.4896 0.0018
H 0.6602 -3.3952 0.8269
S 3.4726 -2.4862 1.2911
O -1.1439 0.0955 -1.3696
C -2.2558 2.0806 -1.9406
H 2.5428 -4.6988 1.0270
C -0.0843 -0.4808 -0.7027
H -0.7901 1.2947 1.0200
C 2.0523 -1.7758 0.5340
C -2.7436 3.3387 -1.6157
H -2.9016 4.8562 -0.1014
H 3.7063 -4.5506 2.3530
H 3.1700 0.0022 0.0705
C -1.3313 1.8695 0.2831
C -1.8207 3.1354 0.5918

Harmonic vibrations (cm^-1): 13, 34, 49, 61, 140, 173, 216, 246, 280, 323, 326, 413, 416, 420, 450, 496, 508, 600, 618, 644, 669, 703, 726, 754, 766, 796, 828, 840, 849, 884, 912, 951, 972, 977, 981, 989, 998, 1018, 1032, 1044, 1099, 1117, 1127, 1170, 1185, 1188, 1232, 1284, 1297, 1320, 1332, 1354, 1359, 1432, 1477, 1491, 1495, 1527, 1531, 1618, 1640, 1641, 1655, 3045, 3135, 3148, 3181, 3185, 3192, 3202, 3203, 3205, 3210, 3214, 3217
Zero-point energy: 561.2 kJ/mol
Entropy at 298.15 K (vibrations below 60 cm^-1 counted as 60): 483.1 J/(mol K)
Rotational constants (GHz): 1.869, 0.217, 0.209

**C[Si](C)(C)c1ccc(-c2ccc(F)cc2)cc1, C15H17FSi**

34
C[Si](C)(C)c1ccc(-c2ccc(F)cc2)cc1
C -1.1612 0.5406 -0.6110
C 0.8193 0.8892 0.6943
H -0.5769 5.4569 2.3882
H 2.1195 -3.0039 -2.2406
H 0.1055 -3.7514 2.1231
H -2.0655 0.9202 -1.0680
H -1.5408 -1.4619 -1.2371
H -1.3256 3.0208 -1.8466
C 1.0051 -3.8371 1.5127
F -1.5440 6.8609 0.4510
H -1.6212 -3.9914 -0.4490
H 2.0107 -0.8327 1.0846
C -0.3247 1.4134 0.0861
H 2.5705 -4.4145 -1.2787
H -0.4618 -5.1581 -1.0813
H 1.8020 -3.2898 2.0181
C -0.7302 4.9088 1.4707
C 1.1109 -0.4651 0.6046
H 1.2935 -4.8889 1.4805
C -0.4286 3.5564 1.3703
H 3.0931 -2.8040 -0.7865
H -0.0416 3.0356 2.2350
C -0.8619 -0.8145 -0.6964
C 2.2673 -3.3677 -1.2232
C -0.6439 2.8534 0.1822
H -1.8777 5.4381 -1.6745
C -0.6961 -4.0944 -1.0176
C -1.2503 5.5528 0.3635
Si 0.7111 -3.1722 -0.2082
H 1.4935 1.5513 1.2214
C 0.2797 -1.3524 -0.0925
C -1.1716 3.5428 -0.9126
H -0.8804 -3.7366 -2.0314
C -1.4779 4.8953 -0.8312

Harmonic vibrations (cm^-1): 13, 34, 60, 68, 94, 124, 154, 166, 169, 177, 182, 192, 209, 258, 266, 296, 362, 401, 404, 421, 425, 446, 521, 557, 593, 639, 644, 650, 675, 701, 702, 727, 741, 751, 769, 777, 830, 831, 839, 861, 862, 864, 867, 872, 960, 976, 979, 992, 1024, 1036, 1046, 1113, 1129, 1140, 1178, 1214, 1266, 1278, 1287, 1288, 1295, 1303, 1319, 1324, 1342, 1414, 1442, 1457, 1459, 1461, 1470, 1471, 1478, 1530, 1561, 1588, 1639, 1649, 1659, 3026, 3028, 3028, 3108, 3110, 3111, 3113, 3114, 3114, 3152, 3167, 3182, 3186, 3191, 3192, 3216, 3216
Zero-point energy: 719.0 kJ/mol
Entropy at 298.15 K (vibrations below 60 cm^-1 counted as 60): 563.2 J/(mol K)
Rotational constants (GHz): 1.513, 0.147, 0.141